## Geometry and vibrations, computed (isolated molecules, Å, at the energy minimum)

### CC(=O)NCOc1cccc(C(C)C)c1, C12H17NO2

32
C12H17NO2
C -1.70 -0.33 -2.86
H -2.92 0.05 2.71
H 2.36 2.17 0.69
H -3.14 -1.16 1.44
H 3.30 -0.19 -0.92
C 0.16 -1.15 -1.59
H 3.42 1.69 2.02
C 2.53 0.08 0.96
H -0.05 -1.43 -3.70
O 1.86 -0.37 1.88
H -1.54 -0.89 2.15
C -2.25 0.22 -1.70
C -1.60 0.08 -0.48
O 1.34 -1.84 -1.64
C 3.13 1.46 1.00
C 2.14 -1.89 -0.48
N 2.75 -0.62 -0.19
H -1.71 2.22 2.22
H -0.31 1.30 1.68
H 0.12 -0.72 0.52
H 1.58 -2.20 0.40
C -1.25 1.74 1.36
H -3.12 1.15 0.51
H -2.22 -0.22 -3.80
H -3.19 0.75 -1.75
C -2.47 -0.40 1.83
C -0.50 -1.01 -2.81
C -2.18 0.67 0.78
C -0.39 -0.62 -0.43
H -1.03 2.51 0.62
H 3.99 1.56 0.33
H 2.90 -2.63 -0.72

Vibrational wavenumbers, cm⁻¹: 30, 40, 49, 67, 94, 116, 128, 147, 229, 238, 245, 273, 304, 328, 337, 356, 442, 469, 472, 481, 525, 566, 608, 612, 640, 643, 713, 719, 802, 874, 901, 914, 922, 938, 942, 974, 986, 1000, 1014, 1060, 1071, 1093, 1104, 1114, 1138, 1163, 1174, 1180, 1219, 1266, 1281, 1304, 1324, 1350, 1362, 1380, 1403, 1404, 1422, 1429, 1476, 1483, 1494, 1497, 1501, 1511, 1517, 1524, 1536, 1556, 1643, 1654, 1752, 3027, 3033, 3034, 3053, 3087, 3104, 3109, 3110, 3117, 3130, 3144, 3166, 3176, 3192, 3202, 3209, 3644
Zero-point energy: 718.1 kJ/mol
Entropy at 298.15 K (vibrations below 60 cm^-1 counted as 60): 522.4 J/(mol K)
Rotational constants (GHz): 0.712, 0.510, 0.354

### CC(=O)Nc1cccc(OCC(=O)O)c1, C10H11NO4

26
C10H11NO4
H 4.36 -0.76 1.37
N 1.10 -0.60 1.70
C 3.50 -0.47 1.97
H 3.36 -1.18 2.78
C -1.10 0.32 -2.81
O 0.57 1.80 -3.52
H -1.05 -0.99 3.10
O -0.77 2.53 -1.86
O 2.40 -0.13 -0.13
H -3.38 -0.88 2.29
C 2.29 -0.39 1.06
O -2.13 0.10 -1.89
C -2.57 -0.70 1.60
H 0.38 -0.05 -0.81
C -1.78 -0.18 -0.59
H 1.16 -0.81 2.68
C -0.21 -0.53 1.18
H -3.85 -0.35 -0.10
H 3.68 0.51 2.39
C -0.45 1.67 -2.64
C -1.26 -0.77 2.06
H 0.96 2.67 -3.37
C -0.46 -0.24 -0.16
H -0.34 -0.46 -2.78
C -2.84 -0.41 0.28
H -1.56 0.30 -3.79

Vibrational wavenumbers, cm⁻¹: 27, 35, 40, 53, 61, 88, 131, 193, 252, 262, 295, 335, 359, 386, 459, 498, 528, 530, 540, 568, 600, 635, 644, 673, 680, 699, 765, 784, 873, 875, 889, 962, 974, 979, 1014, 1028, 1057, 1061, 1107, 1122, 1160, 1180, 1218, 1267, 1285, 1315, 1322, 1339, 1360, 1404, 1433, 1472, 1481, 1493, 1499, 1525, 1573, 1654, 1658, 1757, 1845, 3053, 3055, 3121, 3128, 3169, 3175, 3198, 3217, 3264, 3639, 3778
Zero-point energy: 532.9 kJ/mol
Entropy at 298.15 K (vibrations below 60 cm^-1 counted as 60): 508.6 J/(mol K)
Rotational constants (GHz): 0.719, 0.478, 0.310

### CC(=O)Nc1cccc(OCC(F)(F)F)c1, C10H10F3NO2

26
C10H10F3NO2
C 1.10 1.04 -2.31
C 1.51 0.43 -0.07
H -1.70 -1.26 2.49
F 1.05 1.73 -4.53
H -4.57 -0.61 1.40
O -2.54 -0.55 -0.45
C 1.86 1.63 -3.47
H 2.72 -0.29 3.00
N -1.53 -0.92 1.56
H -4.31 -2.17 0.64
C 2.44 0.32 0.97
H 0.72 0.06 -2.61
O 1.99 0.95 -1.23
C 0.19 0.03 0.09
H -3.75 -1.89 2.30
C 2.02 -0.20 2.18
F 2.90 0.87 -3.82
C -3.88 -1.44 1.32
C -2.59 -0.93 0.71
H 0.26 1.70 -2.09
C -0.21 -0.49 1.32
C 0.70 -0.61 2.37
H 3.45 0.64 0.80
F 2.33 2.85 -3.19
H -0.54 0.10 -0.70
H 0.39 -1.01 3.32

Vibrational wavenumbers, cm⁻¹: 3, 32, 36, 49, 65, 89, 137, 143, 209, 238, 260, 312, 342, 358, 373, 459, 485, 528, 537, 545, 560, 582, 603, 641, 668, 691, 699, 786, 791, 878, 878, 889, 968, 982, 991, 1003, 1014, 1037, 1058, 1106, 1121, 1180, 1202, 1207, 1216, 1265, 1298, 1316, 1326, 1336, 1356, 1407, 1465, 1475, 1481, 1500, 1507, 1525, 1571, 1653, 1658, 1755, 3044, 3058, 3101, 3140, 3154, 3177, 3200, 3219, 3268, 3645
Zero-point energy: 507.5 kJ/mol
Entropy at 298.15 K (vibrations below 60 cm^-1 counted as 60): 524.3 J/(mol K)
Rotational constants (GHz): 0.818, 0.259, 0.204